A relaxed molecule: calculated positions (Å); atoms in the order of the SMILES, hydrogens last

atom,x (Å),y (Å),z (Å)
C1,-1.193,2.697,2.596
S2,-1.315,2.402,0.834
O3,-2.563,1.645,0.578
C4,0.013,1.190,0.782
C5,1.432,1.783,0.846
O6,2.042,2.445,1.642
N7,1.723,1.298,-0.398
C8,0.383,0.762,-0.664
C9,0.274,-0.703,-0.965
C10,1.383,-1.538,-1.016
C11,1.232,-2.896,-1.280
C12,-0.039,-3.408,-1.486
Cl13,-0.236,-5.095,-1.816
C14,-1.162,-2.589,-1.433
C15,-1.000,-1.236,-1.173
H16,-0.179,3.032,2.818
H17,-1.918,3.467,2.848
H18,-1.427,1.771,3.116
H19,-0.213,0.376,1.469
H20,2.478,1.535,-1.020
H21,-0.162,1.346,-1.409
H22,2.371,-1.134,-0.843
H23,2.089,-3.551,-1.323
H24,-2.144,-3.009,-1.591
H25,-1.867,-0.590,-1.111

Bonds of each atom but hydrogen, with their lengths:
C1: S2 1.791, H16 1.091, H17 1.087, H18 1.087
S2: C1 1.791, O3 1.482, C4 1.799
O3: S2 1.482
C4: S2 1.799, C5 1.539, C8 1.553, H19 1.089
C5: C4 1.539, O6 1.202, N7 1.367
O6: C5 1.202
N7: C5 1.367, C8 1.468, H20 1.007
C8: C4 1.553, N7 1.468, C9 1.500, H21 1.092
C9: C8 1.500, C10 1.389, C15 1.397
C10: C9 1.389, C11 1.392, H22 1.081
C11: C10 1.392, C12 1.386, H23 1.080
C12: C11 1.386, Cl13 1.730, C14 1.391
Cl13: C12 1.730
C14: C12 1.391, C15 1.387, H24 1.080
C15: C9 1.397, C14 1.387, H25 1.083

Double bonds: S2=O3, C5=O6
Aromatic bonds: C9:C10, C9:C15, C10:C11, C11:C12, C12:C14, C14:C15

SMILES: C[S@](=O)[C@@H]1C(=O)N[C@H]1c1ccc(Cl)cc1